Relaxed molecules: calculated positions (pm); atoms in no particular order

13
C3H6ClN3
H -10.0 17.9 179.7
N -57.4 200.5 -151.5
Cl 14.6 -250.4 -71.3
C 63.2 63.0 -15.8
C -58.3 -147.1 55.6
H 132.2 140.4 18.5
C 35.6 -35.3 95.9
H -150.8 -108.1 14.6
H -79.9 -212.4 139.4
N -65.4 124.7 -54.6
N -61.3 272.2 -239.3
H 130.0 -77.4 130.4
H 107.5 12.0 -101.5

Bonds of each atom but hydrogen, with their lengths:
N2: N10 123.3, N11 113.4
Cl3: C5 179.1
C4: H6 109.2, C7 151.3, N10 147.8, H13 109.1
C5: Cl3 179.1, C7 151.5, H8 108.4, H9 108.4
C7: H1 109.2, C4 151.3, C5 151.5, H12 109.0
N10: N2 123.3, C4 147.8
N11: N2 113.4

Double bonds: N2=N10, N2=N11

SMILES: [N-]=[N+]=NCCCCl

Atoms in the order of the SMILES: N11, N2, N10, C4, C7, C5, Cl3

---

19
C6H8BNO3
H 43.4 74.5 -372.9
C -24.7 -5.0 160.7
C 40.3 -45.1 -195.8
O -59.9 -31.1 411.3
C 16.5 -42.9 -52.0
N 0.8 -133.6 150.5
C 74.6 -158.2 -258.6
H 91.2 161.2 -226.4
H -38.7 -121.7 387.1
H 91.7 -158.5 -365.2
B -57.9 50.8 303.1
O -84.8 183.1 316.0
H -31.3 161.7 10.6
H 86.1 -251.1 -204.8
C 23.3 86.0 -266.6
H -78.3 123.7 -254.4
O 26.9 -158.6 16.7
H -103.1 207.1 407.1
C -15.9 57.9 33.5

Bonds of each atom but hydrogen, with their lengths:
C2: N6 131.5, B11 156.5, C19 142.2
C3: C5 145.8, C7 133.8, C15 150.0
O4: H9 96.1, B11 135.7
C5: C3 145.8, O17 135.0, C19 136.1
N6: C2 131.5, O17 138.6
C7: C3 133.8, H10 108.0, H14 108.0
B11: C2 156.5, O4 135.7, O12 135.6
O12: B11 135.6, H18 96.0
C15: H1 108.8, C3 150.0, H8 109.0, H16 109.1
O17: C5 135.0, N6 138.6
C19: C2 142.2, C5 136.1, H13 107.4

Double bond: C3=C7
Aromatic bonds: C2:N6, C2:C19, C5:O17, C5:C19, N6:O17

SMILES: C=C(C)c1cc(B(O)O)no1

Atoms in the order of the SMILES: C7, C3, C15, C5, C19, C2, B11, O12, O4, N6, O17

---

28
C12H12ClNO2
C 66.4 -1.9 -104.8
H 263.4 0.0 -21.6
O 164.2 -342.9 155.5
H 241.4 -256.4 -105.4
C -25.4 -82.1 -172.2
N 197.5 -203.5 -31.8
H 125.6 200.3 -62.9
C -126.9 -25.5 -248.6
C -45.5 194.7 -191.2
H -220.5 120.2 101.7
O 56.9 162.9 205.7
H -54.3 302.1 -199.3
C -9.4 -64.0 174.9
H -236.3 59.7 266.0
C 172.7 -60.3 -16.2
H 203.2 -50.4 203.3
Cl -262.6 183.9 -351.4
C 132.5 -92.4 132.1
C -178.6 126.7 202.3
C -34.6 84.0 196.1
H -17.8 -189.7 -164.8
H -81.8 -102.5 102.8
H -197.8 -87.7 -301.2
H -185.8 229.0 237.8
C -136.4 112.7 -257.0
C 165.2 -238.1 96.8
H -30.3 -115.4 269.2
C 55.5 136.9 -115.7

Bonds of each atom but hydrogen, with their lengths:
C1: C5 139.3, C15 150.2, C28 139.7
O3: C26 120.1
C5: C1 139.3, C8 139.1, H21 108.1
N6: H4 100.7, C15 146.2, C26 137.0
C8: C5 139.1, H23 108.0, C25 138.8
C9: H12 108.1, C25 139.0, C28 138.7
O11: C20 121.2
C13: C18 150.9, C20 151.6, H22 109.2, H27 109.4
C15: C1 150.2, H2 109.0, N6 146.2, C18 157.0
Cl17: C25 172.9
C18: C13 150.9, C15 157.0, H16 108.8, C26 153.4
C19: H10 109.2, H14 109.0, C20 150.3, H24 108.5
C20: O11 121.2, C13 151.6, C19 150.3
C25: C8 138.8, C9 139.0, Cl17 172.9
C26: O3 120.1, N6 137.0, C18 153.4
C28: C1 139.7, H7 108.3, C9 138.7

Double bonds: O3=C26, O11=C20
Aromatic bonds: C1:C5, C1:C28, C5:C8, C8:C25, C9:C25, C9:C28

SMILES: CC(=O)C[C@H]1C(=O)N[C@H]1c1ccc(Cl)cc1

Atoms in the order of the SMILES: C19, C20, O11, C13, C18, C26, O3, N6, C15, C1, C28, C9, C25, Cl17, C8, C5

---

30
C12H15NO2
H -224.2 -0.7 299.7
N -349.9 -374.6 26.4
C -262.9 -130.2 133.6
H -327.9 -47.9 -54.2
C -251.7 -248.7 205.8
C -296.1 -367.1 148.3
H 293.4 124.7 -312.3
H 361.1 104.7 -14.9
C -214.3 -0.4 191.5
H 93.3 171.4 -150.9
C 106.3 81.2 35.8
H -403.8 -268.1 -140.8
C 160.5 135.2 -73.4
C 307.1 150.8 -98.0
H -268.0 83.9 149.0
H 449.9 311.5 -123.6
H 166.2 42.8 117.2
C -360.2 -260.4 -42.1
H -288.7 -460.4 202.8
C -40.3 71.5 49.4
C -318.6 -136.9 6.4
H 453.3 91.2 -245.9
O -121.6 107.2 -32.4
O -73.2 16.5 168.2
H -209.3 -249.1 305.3
H 288.2 348.6 -184.1
H 322.4 -25.6 -224.4
C 343.4 299.2 -104.0
H 319.4 349.4 -10.4
C 346.4 80.6 -227.8

Bonds of each atom but hydrogen, with their lengths:
N2: C6 133.5, C18 133.6
C3: C5 139.2, C9 150.2, C21 139.0
C5: C3 139.2, C6 138.9, H25 108.2
C6: N2 133.5, C5 138.9, H19 108.3
C9: H1 108.7, C3 150.2, H15 108.6, O24 144.0
C11: C13 133.3, H17 108.1, C20 147.5
C13: H10 108.8, C11 133.3, C14 149.5
C14: H8 109.3, C13 149.5, C28 152.9, C30 152.7
C18: N2 133.6, H12 108.2, C21 139.1
C20: C11 147.5, O23 120.7, O24 135.0
C21: C3 139.0, H4 108.1, C18 139.1
O23: C20 120.7
O24: C9 144.0, C20 135.0
C28: C14 152.9, H16 109.0, H26 109.1, H29 108.9
C30: H7 109.1, C14 152.7, H22 108.9, H27 108.9

Double bonds: C11=C13, C20=O23
Aromatic bonds: N2:C6, N2:C18, C3:C5, C3:C21, C5:C6, C18:C21

SMILES: CC(C)/C=C/C(=O)OCc1ccncc1

Atoms in the order of the SMILES: C28, C14, C30, C13, C11, C20, O23, O24, C9, C3, C5, C6, N2, C18, C21

---

22
C7H12O3
C -118.6 -20.2 -46.1
O -80.3 -244.0 38.4
H 172.1 86.6 -60.2
H -129.2 9.2 -266.3
C 152.9 248.6 140.0
C 105.0 -95.4 24.5
C -253.2 -63.5 -95.6
H 94.7 302.8 213.8
C -43.6 -109.3 51.6
H -63.9 -75.0 153.3
C 170.3 39.9 39.3
H -1.1 -289.8 7.0
O 169.1 -190.4 -15.2
H -94.9 -162.5 -214.0
H -104.1 85.5 -28.7
O 98.6 118.7 130.6
H 257.5 245.3 171.9
H 273.8 24.7 71.1
H -289.0 -159.1 -61.0
H -328.0 12.9 -110.0
H 147.1 300.4 43.9
C -134.8 -65.5 -188.5

Bonds of each atom but hydrogen, with their lengths:
C1: C7 149.8, C9 152.0, H15 108.1, C22 150.3
O2: C9 140.2, H12 96.7
C5: H8 108.5, O16 141.1, H17 109.4, H21 109.3
C6: C9 151.7, C11 151.0, O13 121.3
C7: C1 149.8, H19 107.8, H20 107.9, C22 150.5
C9: C1 152.0, O2 140.2, C6 151.7, H10 109.2
C11: H3 109.9, C6 151.0, O16 140.3, H18 109.3
O13: C6 121.3
O16: C5 141.1, C11 140.3
C22: C1 150.3, H4 108.0, C7 150.5, H14 107.9

Double bond: C6=O13

SMILES: COCC(=O)[C@H](O)C1CC1

Atoms in the order of the SMILES: C5, O16, C11, C6, O13, C9, O2, C1, C22, C7

---

19
C5H10N2O2
C -83.5 -42.4 -52.5
H 218.4 -18.9 166.2
H -53.9 -309.8 -52.7
H 82.4 171.9 249.5
O -160.1 -74.0 35.9
C 54.2 104.6 168.0
H -125.2 204.2 101.5
C -31.9 -138.2 -157.5
N -77.6 -274.6 -144.5
H 23.0 276.2 37.8
H 77.1 -134.2 -153.0
H -58.8 -97.8 -255.3
C -37.4 102.9 -64.0
H -8.3 26.1 210.0
H 233.4 109.8 68.1
C -25.3 182.1 63.7
N 167.9 40.5 101.8
O -15.5 149.1 -173.8
H -178.7 -277.4 -149.1

Bonds of each atom but hydrogen, with their lengths:
C1: O5 121.2, C8 151.2, C13 152.9
O5: C1 121.2
C6: H4 109.4, H14 108.8, C16 152.3, N17 146.4
C8: C1 151.2, N9 144.4, H11 109.2, H12 109.2
N9: H3 101.1, C8 144.4, H19 101.2
C13: C1 152.9, C16 150.8, O18 121.1
C16: C6 152.3, H7 109.1, H10 108.9, C13 150.8
N17: H2 101.1, C6 146.4, H15 101.1
O18: C13 121.1

Double bonds: C1=O5, C13=O18

SMILES: NCCC(=O)C(=O)CN

Atoms in the order of the SMILES: N17, C6, C16, C13, O18, C1, O5, C8, N9

---

24
C10H12O2
C 53.5 134.3 247.7
H 344.8 258.7 306.3
C -63.6 47.1 247.3
C 149.7 207.1 245.1
H -43.5 -41.6 308.0
C 265.2 296.4 242.4
H -61.3 -301.0 -278.4
H -208.1 -44.8 -372.3
O -222.0 1.5 76.5
C -130.1 -115.3 -177.7
O 102.2 -146.4 -167.4
C -124.0 -95.5 -327.7
H 103.9 -46.5 68.7
C -104.2 -1.4 107.8
H -27.4 -72.9 -370.1
C 4.9 -51.8 25.1
H -150.2 97.5 289.9
H 179.8 -134.5 -112.0
H 304.2 305.9 141.3
H 237.7 395.7 277.4
C -6.7 -102.0 -100.0
H -242.5 -276.6 -279.0
C -144.3 -232.4 -272.6
H -218.1 -81.4 -126.1

Bonds of each atom but hydrogen, with their lengths:
C1: C3 146.0, C4 120.7
C3: C1 146.0, H5 109.3, C14 153.2, H17 108.9
C4: C1 120.7, C6 146.0
C6: H2 108.8, C4 146.0, H19 108.8, H20 108.8
O9: C14 121.9
C10: C12 151.4, C21 146.4, C23 151.4, H24 107.5
O11: H18 96.1, C21 135.5
C12: H8 107.9, C10 151.4, H15 107.9, C23 149.0
C14: C3 153.2, O9 121.9, C16 145.9
C16: H13 108.3, C14 145.9, C21 135.3
C21: C10 146.4, O11 135.5, C16 135.3
C23: H7 107.8, C10 151.4, C12 149.0, H22 107.9

Double bonds: O9=C14, C16=C21
Triple bond: C1#C4

SMILES: CC#CCC(=O)/C=C(/O)C1CC1

Atoms in the order of the SMILES: C6, C4, C1, C3, C14, O9, C16, C21, O11, C10, C12, C23

---

18
C5H10Cl2O
C 8.9 -47.5 -144.5
H 196.4 -237.2 36.9
H 22.1 -8.0 -245.4
H -158.1 115.3 265.6
H 67.8 124.6 -29.7
C 135.3 -122.8 -109.1
H 219.4 -53.0 -103.2
C -106.1 146.3 175.6
H -74.9 -117.3 -148.4
O 116.7 -188.2 16.0
C -23.6 68.4 -50.8
H -161.8 225.4 126.2
C -84.1 28.8 82.6
Cl -247.2 -43.2 56.5
Cl 50.5 215.2 227.5
H -25.2 -48.3 131.3
H -92.9 137.2 -99.7
H 157.1 -196.0 -187.3

Bonds of each atom but hydrogen, with their lengths:
C1: H3 109.2, C6 151.3, H9 109.1, C11 152.5
C6: C1 151.3, H7 109.5, O10 142.4, H18 109.3
C8: H4 108.5, H12 108.6, C13 151.5, Cl15 178.8
O10: H2 95.9, C6 142.4
C11: C1 152.5, H5 109.4, C13 151.7, H17 109.2
C13: C8 151.5, C11 151.7, Cl14 180.2, H16 108.6
Cl14: C13 180.2
Cl15: C8 178.8

SMILES: OCCC[C@H](Cl)CCl

Atoms in the order of the SMILES: O10, C6, C1, C11, C13, Cl14, C8, Cl15